Calculated bonds broken and formed (gas phase, 298.15 K, bond dissociation enthalpies in kJ/mol, machine-learned potential, ±2 kJ/mol)

NCC(=O)NCCO + Br → NCBr + O=CNCCO
Broken: C-C in NCC(=O)NCCO 351, Br-H in Br 365
Formed: C-Br in NCBr 285, C-H in O=CNCCO 397
ΔH = 716 - 682 = 34 kJ/mol

N#CCC=NCS + O → OCC=NCS + C#N
Broken: C-C in N#CCC=NCS 448, O-H in O 496
Formed: C-O in OCC=NCS 352, C-H in C#N 528
ΔH = 944 - 880 = 64 kJ/mol

CSCC(C)(C)C(C)C + OO → CSCO + CC(C)C(C)(C)O
Broken: C-C in CSCC(C)(C)C(C)C 325, O-O in OO 210
Formed: C-O in CSCO 368, C-O in CC(C)C(C)(C)O 400
ΔH = 535 - 768 = -233 kJ/mol

CSCCCCC=[N+]=[N-] + Cl → [N-]=[N+]=CCCCCSCCl + [H][H]
Broken: C-H in CSCCCCC=[N+]=[N-] 392, Cl-H in Cl 431
Formed: C-Cl in [N-]=[N+]=CCCCCSCCl 316, H-H in [H][H] 435
ΔH = 823 - 751 = 72 kJ/mol

OCCc1cccs1 + C → CC(CO)c1cccs1 + [H][H]
Broken: C-H in OCCc1cccs1 363, C-H in C 438
Formed: C-C in CC(CO)c1cccs1 317, H-H in [H][H] 435
ΔH = 801 - 752 = 49 kJ/mol

CC=[N+]=[N-] + CCl → CC + [N-]=[N+]=CCl
Broken: C-C in CC=[N+]=[N-] 360, C-Cl in CCl 350
Formed: C-C in CC 377, C-Cl in [N-]=[N+]=CCl 307
ΔH = 710 - 684 = 26 kJ/mol